## Tautomeric equilibria, calculated (isolated molecules, 298.15 K, ±1.2 to 4 kJ/mol)

tautomer A                                   tautomer B                               ΔH (A to B) (kJ/mol)  ΔG (A to B) (kJ/mol)  B at equilibrium (%)
OC(O)=Cc1ccc(S)o1                            O=C(O)Cc1ccc(S)o1                        -65.8                 -68.3                 >99
O=C(O)CC1=CCC(=S)O1                          O=C(O)Cc1ccc(S)o1                        -16.0                 -18.4                 >99
OC(O)=CC1=CCC(=S)O1                          O=C(O)Cc1ccc(S)o1                        -80.0                 -83.8                 >99
OOC(O)=CCl                                   O=C(CCl)OO                               -92.1                 -90.9                 >99
CN=c1[nH]c([Si](C)(C)COC)cc2cc(C(=O)O)ccc12  CNc1nc([Si](C)(C)COC)cc2cc(C(=O)O)ccc12  -13.4                 -16.9                 >99
C=C(O)C(N)=CSC                               CSCC(=N)C(C)=O                           -46.3                 -48.6                 >99
CSC=C(N)C(C)=O                               CSCC(=N)C(C)=O                           13.4                  13.1                  <1
C=C(O)C(=N)CSC                               CSCC(=N)C(C)=O                           -25.4                 -30.0                 >99
O=C(O)CC(Cl)C=C(O)O                          O=C(O)CC(Cl)CC(=O)O                      -84.1                 -87.9                 >99
OC(O)=CC(Cl)C=C(O)O                          O=C(O)CC(Cl)CC(=O)O                      -193.6                -195.8                >99
CCC(C)C=C(O)OC                               CCC(C)CC(=O)OC                           -104.9                -104.9                >99